Torsional energies of O=C1C=CC(=O)C(c2cccs2)=C1 (calculated, isolated molecules, the rest relaxed at each angle, atoms numbered as in the SMILES, hydrogens last, from a machine-learned potential, ±0.1 kcal/mol)

C5-C7-C8-C9 angle (degrees),torsional energy (kcal/mol)
0,0.1
60,2.3
120,2.4
180,0.0
240,2.4
300,2.3